Distorted molecules: calculated positions (Å) and forces (eV/Å, ±0.009); atoms in the order of the SMILES, hydrogens last

Nc1ccc(COCOCCl)cc1:

Energy above the relaxed shape: 1.181 eV

atom	x (Å)	y (Å)	z (Å)	Fx (eV/Å)	Fy (eV/Å)	Fz (eV/Å)
N1	2.848	-2.540	0.645	-0.015	0.013	-0.017
C2	1.752	-1.866	0.105	0.031	-0.037	0.033
C3	0.450	-2.291	0.383	-0.026	0.004	-0.004
C4	-0.637	-1.582	-0.106	-0.024	-0.032	0.039
C5	-0.463	-0.430	-0.871	-0.005	0.004	-0.047
C6	-1.658	0.353	-1.334	-0.192	-1.206	-0.354
O7	-2.317	1.034	-0.260	0.999	-1.220	-1.524
C8	-1.771	2.261	-0.226	-4.937	2.969	7.456
O9	-0.545	2.459	0.315	2.418	-0.304	-0.644
C10	-0.247	1.850	1.518	-0.251	-0.090	0.013
Cl11	-0.892	2.780	2.926	-0.010	-0.017	-0.107
C12	0.836	-0.012	-1.144	0.008	-0.019	0.002
C13	1.933	-0.718	-0.667	0.010	0.022	-0.016
H14	2.679	-3.507	0.862	-0.005	0.003	-0.001
H15	3.705	-2.422	0.132	-0.007	0.002	0.001
H16	0.294	-3.178	0.984	0.006	0.009	-0.008
H17	-1.640	-1.924	0.121	0.028	0.004	-0.010
H18	-1.367	1.075	-2.102	-0.033	-0.045	0.013
H19	-2.410	-0.314	-1.753	0.063	-0.063	-0.090
H20	-2.548	2.761	0.700	1.631	-0.816	-2.378
H21	-1.964	2.921	-0.994	0.330	0.755	-2.317
H22	-0.674	0.854	1.598	0.020	0.024	-0.022
H23	0.830	1.837	1.624	-0.045	0.036	-0.008
H24	0.996	0.888	-1.723	0.008	0.004	-0.009
H25	2.935	-0.373	-0.885	0.002	0.001	-0.001

C=CCC[SiH2]c1ccc(C)cc1:

Energy above the relaxed shape: 0.411 eV

atom	x (Å)	y (Å)	z (Å)	Fx (eV/Å)	Fy (eV/Å)	Fz (eV/Å)
C1	-2.841	-1.494	0.058	0.015	0.002	0.016
C2	-3.098	-0.469	-0.754	-0.015	0.023	-0.015
C3	-2.518	0.903	-0.601	-0.020	-0.017	-0.023
C4	-1.754	1.360	-1.853	0.068	0.040	0.044
Si5	-0.251	0.312	-2.268	0.307	-0.529	0.702
C6	0.808	-0.016	-0.697	-0.117	6.910	-3.916
C7	1.574	1.133	-0.239	-0.235	-1.601	0.593
C8	2.322	0.981	0.923	-0.167	0.506	-0.520
C9	2.329	-0.229	1.615	-0.197	-0.625	0.055
C10	3.115	-0.386	2.886	-0.046	-0.049	0.032
C11	1.573	-1.284	1.107	0.542	-0.030	0.752
C12	0.825	-1.133	-0.055	-0.073	-4.431	2.310
H13	-2.175	-1.381	0.903	0.001	-0.001	0.002
H14	-3.287	-2.465	-0.100	-0.009	-0.017	-0.005
H15	-3.765	-0.619	-1.599	0.010	0.005	0.009
H16	-1.854	0.916	0.265	0.010	0.002	0.015
H17	-3.325	1.611	-0.397	0.000	0.001	-0.003
H18	-1.413	2.390	-1.716	-0.017	0.001	0.001
H19	-2.424	1.375	-2.718	0.024	-0.011	0.002
H20	0.524	1.009	-3.319	0.069	0.004	0.091
H21	-0.646	-1.019	-2.776	-0.061	0.012	-0.094
H22	1.599	2.085	-0.756	-0.172	-0.167	-0.154
H23	2.914	1.809	1.292	0.028	0.016	0.039
H24	2.499	-0.146	3.754	0.018	0.008	-0.020
H25	3.977	0.278	2.900	0.031	0.016	-0.006
H26	3.467	-1.410	3.006	-0.005	0.032	-0.003
H27	1.576	-2.237	1.624	0.019	0.032	0.018
H28	0.251	-1.972	-0.427	-0.008	-0.132	0.081

C=C/C=C(/CC=C)C(=O)N(C)C:

Energy above the relaxed shape: 5.533 eV

atom	x (Å)	y (Å)	z (Å)	Fx (eV/Å)	Fy (eV/Å)	Fz (eV/Å)
C1	-1.534	-0.829	-3.527	-1.877	4.373	0.832
C2	-1.138	-0.629	-2.270	3.240	-5.344	3.375
C3	-1.400	0.284	-1.159	-3.445	2.883	-7.836
C4	-1.033	0.476	0.029	1.649	-5.153	6.416
C5	-1.527	1.445	1.012	8.672	3.551	-6.088
C6	-0.083	2.195	1.404	-0.437	1.381	1.305
C7	0.415	2.240	2.722	-4.130	-2.122	-5.230
C8	-0.365	-0.791	0.755	6.408	4.272	-7.024
O9	-0.682	-1.385	1.662	-4.139	-3.328	6.105
N10	0.962	-1.153	0.189	-0.560	0.661	0.523
C11	1.798	-0.208	-0.524	-1.480	-0.567	-4.728
C12	1.722	-2.231	0.921	-5.318	6.263	5.571
H13	-1.226	-1.637	-4.152	-0.075	-0.131	-0.218
H14	-2.182	0.103	-3.813	0.951	-2.141	-0.655
H15	-0.502	-1.558	-1.795	-1.163	2.071	-1.364
H16	-2.020	1.141	-1.580	0.310	-0.629	0.558
H17	-2.006	2.053	0.350	-2.122	2.474	-0.636
H18	-1.928	1.140	1.795	-3.864	-2.904	6.677
H19	0.413	2.832	0.549	-1.046	-1.418	1.722
H20	-0.041	1.545	3.367	-0.568	-0.379	1.155
H21	1.305	2.616	2.946	3.441	1.790	0.872
H22	2.259	-0.851	-1.504	-0.905	2.040	2.466
H23	2.577	0.263	-0.002	1.250	0.048	1.185
H24	1.214	0.727	-0.975	0.872	-2.352	0.843
H25	2.442	-1.717	1.647	-1.119	-0.515	-0.345
H26	2.322	-2.681	0.353	3.941	-4.356	-4.967
H27	0.877	-2.706	1.481	1.516	-0.468	-0.517